**Calculated bond lengths and angles of NC(=O)[C@H]1C[C@@H](CO)CO1 (isolated molecules, atoms numbered as in the SMILES, hydrogens last)**

{"bond": "N1-C2", "length_angstrom": 1.351}
{"bond": "C2=O3", "length_angstrom": 1.217}
{"bond": "C2-C4", "length_angstrom": 1.520}
{"bond": "C4-C5", "length_angstrom": 1.535}
{"bond": "C5-C6", "length_angstrom": 1.526}
{"bond": "C6-C7", "length_angstrom": 1.508}
{"bond": "C7-O8", "length_angstrom": 1.421}
{"bond": "C6-C9", "length_angstrom": 1.519}
{"bond": "C9-O10", "length_angstrom": 1.428}
{"bond": "O10-C4", "length_angstrom": 1.428}

{"angle": "N1-C2-O3", "value_degrees": 124.5}
{"angle": "N1-C2-C4", "value_degrees": 114.9}
{"angle": "O3-C2-C4", "value_degrees": 120.6}
{"angle": "C2-C4-C5", "value_degrees": 111.4}
{"angle": "C2-C4-O10", "value_degrees": 112.4}
{"angle": "C5-C4-O10", "value_degrees": 107.0}
{"angle": "C4-C5-C6", "value_degrees": 102.9}
{"angle": "C5-C6-C7", "value_degrees": 113.5}
{"angle": "C5-C6-C9", "value_degrees": 101.1}
{"angle": "C7-C6-C9", "value_degrees": 113.6}
{"angle": "C6-C7-O8", "value_degrees": 107.6}
{"angle": "C6-C9-O10", "value_degrees": 105.0}
{"angle": "C9-O10-C4", "value_degrees": 109.0}